Calculated reaction enthalpies from bond strengths (isolated molecules, 298.15 K, bond dissociation enthalpies in kJ/mol, ±3 kJ/mol):

CC(=O)NC(N)C(=O)OCC(F)(F)F + C (methane) -> CC(F)(F)F + COC(=O)C(N)NC(C)=O: ΔH -1 kJ/mol
  broken: C-C in CC(=O)NC(N)C(=O)OCC(F)(F)F 401, C-H in C (methane) 438
  formed: C-C in CC(F)(F)F 430, C-H in COC(=O)C(N)NC(C)=O 410

CSc1cccc2ccc(C3CC3)cc12 + C (methane) -> Cc1cccc2ccc(C3CC3)cc12 + CS (methanethiol): ΔH 6 kJ/mol
  broken: C-S in CSc1cccc2ccc(C3CC3)cc12 361, C-H in C (methane) 438
  formed: C-C in Cc1cccc2ccc(C3CC3)cc12 433, S-H in CS (methanethiol) 360